**Calculated electron affinities of radicals (gas phase, 298.15 K, from a machine-learned potential, ±1.8 kJ/mol)**

radical,anion,electron affinity (kJ/mol)
CN([CH]C=O)C=O,CN(C=O)[CH-]C=O,195.6